Computed enthalpies of isomers (gas phase, 298.15 K)

C7H4N6S2 (±0.03 eV):

{"isomer": "c1cc(Sc2cn[nH]n2)c2nsnc2n1", "enthalpy_above_the_lowest_of_these_ev": 0.036}
{"isomer": "N#Cc1ncnc(SCc2nncs2)n1", "enthalpy_above_the_lowest_of_these_ev": 0.000}

C6H8F3N3O (±0.02 eV):

{"isomer": "CN(C)c1cc(OC(F)(F)F)[nH]n1", "enthalpy_above_the_lowest_of_these_ev": 1.405}
{"isomer": "CC(C)n1cnnc1OC(F)(F)F", "enthalpy_above_the_lowest_of_these_ev": 0.980}
{"isomer": "COc1nnc(CCC(F)(F)F)[nH]1", "enthalpy_above_the_lowest_of_these_ev": 0.747}
{"isomer": "CC(=O)NC[C@](N)(C#N)C(F)(F)F", "enthalpy_above_the_lowest_of_these_ev": 0.093}
{"isomer": "N#CCCNC(=O)[C@H](N)C(F)(F)F", "enthalpy_above_the_lowest_of_these_ev": 0.000}

C6H8BFO2 (±0.02 eV):

{"isomer": "OB(O)/C=C/C=C/C=C\\F", "enthalpy_above_the_lowest_of_these_ev": 0.634}
{"isomer": "OB(O)[C@@H]1C=C[C@H](F)C=C1", "enthalpy_above_the_lowest_of_these_ev": 0.000}

C11H14O2 (±0.01 eV):

{"isomer": "OCC[C@H]1O[C@H]1Cc1ccccc1", "enthalpy_above_the_lowest_of_these_ev": 0.048}
{"isomer": "OCC[C@H]1O[C@@H]1Cc1ccccc1", "enthalpy_above_the_lowest_of_these_ev": 0.000}

C6H11FO (±0.016 eV):

{"isomer": "COC/C(C)=C/CF", "enthalpy_above_the_lowest_of_these_ev": 1.950}
{"isomer": "CC(C)CO/C=C/F", "enthalpy_above_the_lowest_of_these_ev": 1.873}
{"isomer": "O[C@H](CF)C1CCC1", "enthalpy_above_the_lowest_of_these_ev": 1.620}
{"isomer": "C/C(=C\\CCO)CF", "enthalpy_above_the_lowest_of_these_ev": 1.435}
{"isomer": "C=CC[C@H](O)CCF", "enthalpy_above_the_lowest_of_these_ev": 1.413}
{"isomer": "C=C(C)C[C@H](O)CF", "enthalpy_above_the_lowest_of_these_ev": 1.304}
{"isomer": "O[C@H](F)CC1CCC1", "enthalpy_above_the_lowest_of_these_ev": 1.269}
{"isomer": "CC(C)/C=C(\\O)CF", "enthalpy_above_the_lowest_of_these_ev": 1.227}
{"isomer": "CC(C)CC(=O)CF", "enthalpy_above_the_lowest_of_these_ev": 0.809}
{"isomer": "CCCC(=O)CCF", "enthalpy_above_the_lowest_of_these_ev": 0.763}
{"isomer": "CC(=O)C[C@H](C)CF", "enthalpy_above_the_lowest_of_these_ev": 0.635}
{"isomer": "CC(C)(C)CC(=O)F", "enthalpy_above_the_lowest_of_these_ev": 0.000}

C6H7ClO4 (±0.02 eV):

{"isomer": "COC(=O)COC(=O)/C=C/Cl", "enthalpy_above_the_lowest_of_these_ev": 0.831}
{"isomer": "CC(=O)O/C=C/C(=O)OCCl", "enthalpy_above_the_lowest_of_these_ev": 0.607}
{"isomer": "C=C[C@H](OC(=O)CCl)C(=O)O", "enthalpy_above_the_lowest_of_these_ev": 0.581}
{"isomer": "CC(=O)OCC(=O)/C=C(\\O)Cl", "enthalpy_above_the_lowest_of_these_ev": 0.454}
{"isomer": "COC(=O)[C@H]1COC(=O)[C@H]1Cl", "enthalpy_above_the_lowest_of_these_ev": 0.280}
{"isomer": "O=C(O)CC(=O)CC(=O)CCl", "enthalpy_above_the_lowest_of_these_ev": 0.211}
{"isomer": "COC(=O)[C@H]1C(=O)OC[C@@H]1Cl", "enthalpy_above_the_lowest_of_these_ev": 0.195}
{"isomer": "CC(=O)O[C@H]1C[C@H](Cl)OC1=O", "enthalpy_above_the_lowest_of_these_ev": 0.000}